## Conformers (computed, gas phase, atoms numbered as in the SMILES, hydrogens last, ±0.004 eV)

### C=CCNCC(=O)OC

conformer,shape,energy above the lowest (eV)
1,C1-C2-C3-N4 122°; C2-C3-N4-C5 180°; C3-N4-C5-C6 70°; N4-C5-C6-O7 15°; C5-C6-O8-C9 -177°,0.000
2,C1-C2-C3-N4 10°; C2-C3-N4-C5 81°; C3-N4-C5-C6 72°; N4-C5-C6-O7 15°; C5-C6-O8-C9 -176°,0.019
3,C1-C2-C3-N4 124°; C2-C3-N4-C5 179°; C3-N4-C5-C6 165°; N4-C5-C6-O7 -26°; C5-C6-O8-C9 176°,0.041
4,C1-C2-C3-N4 120°; C2-C3-N4-C5 -73°; C3-N4-C5-C6 -63°; N4-C5-C6-O7 147°; C5-C6-O8-C9 -179°,0.050
5,C1-C2-C3-N4 123°; C2-C3-N4-C5 180°; C3-N4-C5-C6 62°; N4-C5-C6-O7 -145°; C5-C6-O8-C9 179°,0.050

### C=CCNCC(C)(C)C

conformer,shape,energy above the lowest (eV)
1,C1-C2-C3-N4 -121°; C2-C3-N4-C5 179°; C3-N4-C5-C6 176°; N4-C5-C6-C7 59°,0.000
2,C1-C2-C3-N4 127°; C2-C3-N4-C5 -75°; C3-N4-C5-C6 174°; N4-C5-C6-C7 -63°,0.008
3,C1-C2-C3-N4 8°; C2-C3-N4-C5 179°; C3-N4-C5-C6 177°; N4-C5-C6-C7 178°,0.014
4,C1-C2-C3-N4 -11°; C2-C3-N4-C5 -82°; C3-N4-C5-C6 174°; N4-C5-C6-C7 59°,0.020
5,C1-C2-C3-N4 117°; C2-C3-N4-C5 66°; C3-N4-C5-C6 169°; N4-C5-C6-C7 178°,0.046

### C=CCNCCC

conformer,shape,energy above the lowest (eV)
1,C1-C2-C3-N4 -122°; C2-C3-N4-C5 180°; C3-N4-C5-C6 -178°; N4-C5-C6-C7 -64°,0.000
2,C1-C2-C3-N4 126°; C2-C3-N4-C5 -74°; C3-N4-C5-C6 -177°; N4-C5-C6-C7 -179°,0.002
3,C1-C2-C3-N4 -126°; C2-C3-N4-C5 73°; C3-N4-C5-C6 179°; N4-C5-C6-C7 64°,0.010
4,C1-C2-C3-N4 126°; C2-C3-N4-C5 -74°; C3-N4-C5-C6 180°; N4-C5-C6-C7 64°,0.012
5,C1-C2-C3-N4 -7°; C2-C3-N4-C5 -180°; C3-N4-C5-C6 178°; N4-C5-C6-C7 62°,0.015

### C=CCNCN

conformer,shape,energy above the lowest (eV)
1,C1-C2-C3-N4 -7°; C2-C3-N4-C5 178°; C3-N4-C5-N6 -78°; N4-C5-N6-H15 70°,0.000
2,C1-C2-C3-N4 -6°; C2-C3-N4-C5 -179°; C3-N4-C5-N6 -178°; N4-C5-N6-H15 49°,0.001
3,C1-C2-C3-N4 -7°; C2-C3-N4-C5 179°; C3-N4-C5-N6 176°; N4-C5-N6-H15 -174°,0.012
4,C1-C2-C3-N4 118°; C2-C3-N4-C5 -62°; C3-N4-C5-N6 -174°; N4-C5-N6-H15 47°,0.018
5,C1-C2-C3-N4 9°; C2-C3-N4-C5 84°; C3-N4-C5-N6 -176°; N4-C5-N6-H15 -67°,0.023

16
C=CCNCN conformer 1, 0.000 eV
C 2.09 -1.12 -0.99
C 1.79 -0.75 0.25
C 0.55 -0.02 0.66
N -0.26 0.39 -0.47
C -1.49 1.07 -0.08
N -2.54 0.19 0.36
H 3.01 -1.65 -1.21
H 1.41 -0.93 -1.81
H 2.49 -0.97 1.06
H 0.84 0.83 1.30
H -0.05 -0.68 1.29
H 0.29 1.00 -1.07
H -1.32 1.81 0.72
H -1.84 1.62 -0.96
H -2.32 -0.22 1.26
H -2.64 -0.57 -0.30

16
C=CCNCN conformer 2, 0.001 eV
C 1.95 1.24 1.12
C 1.35 0.14 1.58
C 0.27 -0.62 0.87
N -0.18 0.04 -0.35
C -1.25 -0.71 -1.00
N -1.70 -0.11 -2.23
H 2.72 1.74 1.69
H 1.70 1.65 0.15
H 1.63 -0.25 2.55
H -0.55 -0.80 1.58
H 0.66 -1.61 0.60
H -0.52 0.96 -0.11
H -0.86 -1.70 -1.22
H -2.13 -0.84 -0.35
H -0.90 0.11 -2.82
H -2.18 0.76 -2.05

16
C=CCNCN conformer 3, 0.012 eV
C 0.64 2.51 -0.39
C 0.57 1.89 0.78
C 0.27 0.43 0.98
N -0.11 -0.23 -0.25
C -0.39 -1.64 -0.05
N -0.86 -2.19 -1.31
H 0.86 3.56 -0.45
H 0.48 1.97 -1.32
H 0.75 2.45 1.69
H -0.50 0.34 1.76
H 1.15 -0.07 1.37
H -0.94 0.20 -0.64
H 0.52 -2.10 0.33
H -1.18 -1.82 0.69
H -1.16 -3.14 -1.20
H -0.10 -2.17 -1.99

16
C=CCNCN conformer 4, 0.018 eV
C -2.44 -0.06 0.61
C -1.24 -0.43 1.06
C -0.24 -1.22 0.25
N 1.02 -0.53 -0.00
C 0.87 0.70 -0.78
N 2.12 1.30 -1.15
H -3.12 0.51 1.23
H -2.77 -0.33 -0.38
H -0.93 -0.15 2.06
H -0.68 -1.48 -0.71
H -0.00 -2.15 0.77
H 1.48 -0.31 0.88
H 0.32 0.42 -1.69
H 0.27 1.46 -0.27
H 2.74 0.59 -1.52
H 2.58 1.71 -0.35

### C=CCNCN(C)C

conformer,shape,energy above the lowest (eV)
1,C1-C2-C3-N4 123°; C2-C3-N4-C5 178°; C3-N4-C5-N6 -75°; N4-C5-N6-C7 169°,0.000
2,C1-C2-C3-N4 -7°; C2-C3-N4-C5 178°; C3-N4-C5-N6 -75°; N4-C5-N6-C7 -67°,0.012
3,C1-C2-C3-N4 113°; C2-C3-N4-C5 -64°; C3-N4-C5-N6 -75°; N4-C5-N6-C7 169°,0.014
4,C1-C2-C3-N4 120°; C2-C3-N4-C5 179°; C3-N4-C5-N6 -180°; N4-C5-N6-C7 68°,0.018
5,C1-C2-C3-N4 -8°; C2-C3-N4-C5 179°; C3-N4-C5-N6 179°; N4-C5-N6-C7 68°,0.030

### C=CCNCSC

conformer,shape,energy above the lowest (eV)
1,C1-C2-C3-N4 122°; C2-C3-N4-C5 -68°; C3-N4-C5-S6 -58°; N4-C5-S6-C7 -66°,0.000
2,C1-C2-C3-N4 -121°; C2-C3-N4-C5 -178°; C3-N4-C5-S6 -57°; N4-C5-S6-C7 -64°,0.006
3,C1-C2-C3-N4 124°; C2-C3-N4-C5 -73°; C3-N4-C5-S6 -178°; N4-C5-S6-C7 -65°,0.051
4,C1-C2-C3-N4 7°; C2-C3-N4-C5 -178°; C3-N4-C5-S6 76°; N4-C5-S6-C7 63°,0.055
5,C1-C2-C3-N4 7°; C2-C3-N4-C5 72°; C3-N4-C5-S6 77°; N4-C5-S6-C7 63°,0.073

18
C=CCNCSC conformer 1, 0.000 eV
C 2.57 1.32 0.06
C 1.56 1.27 0.92
C 0.12 1.25 0.52
N -0.54 0.06 1.05
C -0.11 -1.18 0.46
S -0.29 -1.38 -1.35
C -2.09 -1.37 -1.45
H 2.39 1.33 -1.01
H 3.60 1.34 0.39
H 1.75 1.23 1.99
H -0.40 2.11 0.94
H 0.05 1.31 -0.58
H -1.55 0.15 0.97
H -0.65 -2.00 0.94
H 0.95 -1.32 0.64
H -2.50 -0.42 -1.13
H -2.35 -1.53 -2.50
H -2.51 -2.18 -0.86

18
C=CCNCSC conformer 2, 0.006 eV
C -2.12 -2.05 -0.60
C -1.05 -1.60 -1.24
C 0.17 -1.09 -0.55
N 0.41 0.30 -0.93
C 1.60 0.89 -0.37
S 1.75 0.90 1.46
C 0.35 1.96 1.84
H -2.16 -2.08 0.48
H -2.99 -2.41 -1.14
H -1.04 -1.56 -2.33
H 0.07 -1.21 0.53
H 1.05 -1.66 -0.86
H -0.40 0.86 -0.72
H 1.68 1.91 -0.71
H 2.47 0.34 -0.71
H -0.59 1.50 1.54
H 0.33 2.09 2.92
H 0.46 2.93 1.37

18
C=CCNCSC conformer 3, 0.051 eV
C -2.07 1.97 0.22
C -0.99 1.59 -0.47
C 0.40 1.59 0.09
N 1.01 0.26 -0.03
C 0.46 -0.69 0.91
S 1.26 -2.29 0.79
C 0.74 -2.74 -0.88
H -1.99 2.30 1.25
H -3.05 1.97 -0.23
H -1.09 1.25 -1.49
H 1.02 2.28 -0.48
H 0.37 1.95 1.13
H 2.01 0.32 0.12
H 0.57 -0.39 1.96
H -0.61 -0.81 0.71
H 1.23 -3.68 -1.12
H 1.05 -1.97 -1.58
H -0.34 -2.88 -0.92

18
C=CCNCSC conformer 4, 0.055 eV
C 1.73 1.94 -0.87
C 0.41 2.08 -0.97
C -0.61 1.20 -0.31
N -0.02 0.26 0.62
C -0.99 -0.62 1.24
S -1.56 -1.93 0.12
C 0.01 -2.77 -0.13
H 2.17 1.14 -0.29
H 2.40 2.62 -1.37
H 0.00 2.89 -1.57
H -1.36 1.84 0.18
H -1.15 0.63 -1.07
H 0.49 0.76 1.34
H -1.91 -0.11 1.56
H -0.53 -1.08 2.11
H 0.35 -3.24 0.79
H -0.16 -3.54 -0.88
H 0.75 -2.06 -0.49